Calculated bonds broken and formed (gas phase, 298.15 K, bond dissociation enthalpies in kcal/mol, ±0.6 kcal/mol)

COC(=O)C1CCN(C(C)(C)C)C1 + OO → COC(=O)O + CC(C)(C)N1CCC(O)C1; broken C-C in COC(=O)C1CCN(C(C)(C)C)C1 91.3, O-O in OO 50.1; formed C-O in COC(=O)O 111.9, C-O in CC(C)(C)N1CCC(O)C1 95.3; ΔH 141.4 - 207.2 = -65.8 kcal/mol